**Calculated conformers (isolated molecules, atoms numbered as in the SMILES, hydrogens last, from a machine-learned potential, ±0.4 kJ/mol)**

O=C(O)CC(=O)/N=C\O

{"conformer": "1", "shape": "O1-C2-O3-H10 174°; O1-C2-C4-C5 -141°; C2-C4-C5-O6 133°; C4-C5-N7-C8 -178°; N7-C8-O9-H14 -1°; hydrogen bond O3-H···N7 1.83 Å; hydrogen bond O9-H···O6 1.64 Å", "delta_e_kj_per_mol": 0.00}
{"conformer": "2", "shape": "O1-C2-O3-H10 -3°; O1-C2-C4-C5 97°; C2-C4-C5-O6 0°; C4-C5-N7-C8 179°; N7-C8-O9-H14 0°; hydrogen bond O9-H···O6 1.65 Å", "delta_e_kj_per_mol": 0.81}
{"conformer": "3", "shape": "O1-C2-O3-H10 1°; O1-C2-C4-C5 15°; C2-C4-C5-O6 -106°; C4-C5-N7-C8 -175°; N7-C8-O9-H14 -1°; hydrogen bond O9-H···O6 1.65 Å", "delta_e_kj_per_mol": 1.03}
{"conformer": "4", "shape": "O1-C2-O3-H10 2°; O1-C2-C4-C5 -132°; C2-C4-C5-O6 -130°; C4-C5-N7-C8 -179°; N7-C8-O9-H14 -1°; hydrogen bond O9-H···O6 1.65 Å", "delta_e_kj_per_mol": 1.90}
{"conformer": "5", "shape": "O1-C2-O3-H10 180°; O1-C2-C4-C5 -180°; C2-C4-C5-O6 0°; C4-C5-N7-C8 180°; N7-C8-O9-H14 0°; hydrogen bond O3-H···O6 1.76 Å; hydrogen bond O9-H···O6 1.68 Å", "delta_e_kj_per_mol": 4.00}

CC(=O)[C@H]1S[C@H](C)SC[C@]1(Cl)[C@H](N)CCO

{"conformer": "1", "shape": "C1-C2-C4-S5 95°; C9-C10-C12-N13 179°; C10-C12-N13-H28 -77°; C10-C12-C14-C15 -99°; C12-C14-C15-O16 -172°; C2 on C4 axial; C7 on C6 equatorial; Cl11 on C10 equatorial; C12 on C10 axial", "delta_e_kj_per_mol": 0.00}
{"conformer": "2", "shape": "C1-C2-C4-S5 93°; C9-C10-C12-N13 -68°; C10-C12-N13-H28 177°; C10-C12-C14-C15 -147°; C12-C14-C15-O16 -60°; C2 on C4 axial; C7 on C6 equatorial; Cl11 on C10 equatorial; C12 on C10 axial; hydrogen bond N13-H···O16 2.20 Å", "delta_e_kj_per_mol": 19.30}
{"conformer": "3", "shape": "C1-C2-C4-S5 -47°; C9-C10-C12-N13 -177°; C10-C12-N13-H28 56°; C10-C12-C14-C15 -169°; C12-C14-C15-O16 -71°; hydrogen bond N13-H···O3 2.11 Å; hydrogen bond O16-H···N13 1.98 Å", "delta_e_kj_per_mol": 23.97}
{"conformer": "4", "shape": "C1-C2-C4-S5 -37°; C9-C10-C12-N13 174°; C10-C12-N13-H28 -62°; C10-C12-C14-C15 178°; C12-C14-C15-O16 169°; hydrogen bond N13-H···O3 2.12 Å", "delta_e_kj_per_mol": 26.69}
{"conformer": "5", "shape": "C1-C2-C4-S5 -45°; C9-C10-C12-N13 -74°; C10-C12-N13-H28 55°; C10-C12-C14-C15 163°; C12-C14-C15-O16 49°; C2 on C4 equatorial; C7 on C6 axial; Cl11 on C10 axial; C12 on C10 equatorial; hydrogen bond N13-H···O3 2.21 Å; hydrogen bond O16-H···N13 2.23 Å", "delta_e_kj_per_mol": 27.86}